Effects of one substituent (computed, gas phase, 298.15 K, from a machine-learned potential, ±0.4 kcal/mol):

Bond dissociation enthalpy:

substituent	molecule	product	bond dissociation enthalpy (kcal/mol)
chloro	NC(Cl)CO	N[C](Cl)CO + [H]	96.1
trifluoromethyl	NC(CO)C(F)(F)F	N[C](CO)C(F)(F)F + [H]	92.5
bromo	NC(Br)CO	N[C](Br)CO + [H]	96.2
propargyl	C#CCC(N)CO	C#CC[C](N)CO + [H]	93.1
H	ethanolamine, NCCO	N[CH]CO + [H]	93.5
benzyl	NC(CO)Cc1ccccc1	N[C](CO)Cc1ccccc1 + [H]	91.8
ethyl	CCC(N)CO	CC[C](N)CO + [H]	92.1
2-hydroxyethyl	NC(CO)CCO	N[C](CO)CCO + [H]	90.6
hydroxy	NC(O)CO	N[C](O)CO + [H]	94.4
aminomethyl	NCC(N)CO	NC[C](N)CO + [H]	91.8
trifluoromethoxy	NC(CO)OC(F)(F)F	N[C](CO)OC(F)(F)F + [H]	98.4

Proton affinity:

substituent,molecule,product,proton affinity (kcal/mol)
ethyl,CCCC(Br)CO,CCCC(Br)C[OH2+],187.3
vinyl,C=CCC(Br)CO,C=CCC(Br)C[OH2+],193.2
cyano,N#CCC(Br)CO,N#CCC(Br)C[OH2+],186.1
chloro,OCC(Br)CCl,[OH2+]CC(Br)CCl,187.4
fluoro,OCC(Br)CF,[OH2+]CC(Br)CF,187.2
hydroxymethyl,OCCC(Br)CO,OCCC(Br)C[OH2+],206.9
H,CC(Br)CO,CC(Br)C[OH2+],185.9
methyl,CCC(Br)CO,CCC(Br)C[OH2+],187.2

substituent,molecule,product,proton affinity (kcal/mol)
H,c1ccc(N2CCNCC2)cc1,c1ccc(N2CC[NH2+]CC2)cc1,225.5
fluoro,FN1CCN(c2ccccc2)CC1,F[NH+]1CCN(c2ccccc2)CC1,209.4
phenyl,c1ccc(N2CCN(c3ccccc3)CC2)cc1,c1ccc(N2CC[NH+](c3ccccc3)CC2)cc1,232.4
methyl,CN1CCN(c2ccccc2)CC1,C[NH+]1CCN(c2ccccc2)CC1,229.5
cyclopropyl,c1ccc(N2CCN(C3CC3)CC2)cc1,c1ccc(N2CC[NH+](C3CC3)CC2)cc1,229.3
nitro,O=[N+]([O-])N1CCN(c2ccccc2)CC1,O=[N+]([O-])[NH+]1CCN(c2ccccc2)CC1,199.9
hydroxymethyl,OCN1CCN(c2ccccc2)CC1,OC[NH+]1CCN(c2ccccc2)CC1,226.4
methoxy,CON1CCN(c2ccccc2)CC1,CO[NH+]1CCN(c2ccccc2)CC1,220.9
bromo,BrN1CCN(c2ccccc2)CC1,Br[NH+]1CCN(c2ccccc2)CC1,215.4
methylthio,CSN1CCN(c2ccccc2)CC1,CS[NH+]1CCN(c2ccccc2)CC1,220.9
aminomethyl,NCN1CCN(c2ccccc2)CC1,NC[NH+]1CCN(c2ccccc2)CC1,233.1
trifluoromethyl,FC(F)(F)N1CCN(c2ccccc2)CC1,FC(F)(F)[NH+]1CCN(c2ccccc2)CC1,206.1
acetamido,CC(=O)NN1CCN(c2ccccc2)CC1,CC(=O)N[NH+]1CCN(c2ccccc2)CC1,224.8
dimethylamino,CN(C)N1CCN(c2ccccc2)CC1,CN(C)[NH+]1CCN(c2ccccc2)CC1,228.6
tert-butyl,CC(C)(C)N1CCN(c2ccccc2)CC1,CC(C)(C)[NH+]1CCN(c2ccccc2)CC1,235.7
hydroxy,ON1CCN(c2ccccc2)CC1,O[NH+]1CCN(c2ccccc2)CC1,217.7
cyano,N#CN1CCN(c2ccccc2)CC1,N#C[NH+]1CCN(c2ccccc2)CC1,194.0
chloro,ClN1CCN(c2ccccc2)CC1,Cl[NH+]1CCN(c2ccccc2)CC1,212.4
mercapto,SN1CCN(c2ccccc2)CC1,S[NH+]1CCN(c2ccccc2)CC1,215.5
isopropyl,CC(C)N1CCN(c2ccccc2)CC1,CC(C)[NH+]1CCN(c2ccccc2)CC1,236.7